Vibrations (computed, isolated molecules, harmonic)

**CN(C)c1c([N+](=O)[O-])ccc2ccccc12, C12H12N2O2**

Vibrational wavenumbers, cm⁻¹: 65, 76, 84, 117, 180, 186, 192, 220, 236, 274, 298, 329, 344, 358, 428, 444, 479, 497, 550, 578, 602, 637, 687, 709, 744, 773, 802, 814, 831, 849, 887, 932, 965, 969, 984, 1005, 1046, 1084, 1092, 1125, 1159, 1166, 1176, 1182, 1198, 1225, 1255, 1279, 1337, 1358, 1396, 1414, 1439, 1447, 1461, 1475, 1488, 1493, 1500, 1522, 1539, 1553, 1579, 1632, 1636, 1668, 3001, 3013, 3076, 3081, 3127, 3133, 3180, 3190, 3193, 3205, 3218, 3218
Zero-point energy: 584.3 kJ/mol
Entropy at 298.15 K (vibrations below 60 cm^-1 counted as 60): 480.6 J/(mol K)
Rotational constants (GHz): 0.978, 0.439, 0.326

**CN(C)c1c2c(cc(Cl)c1NC(=O)Nc1ccccn1)NCC2, C16H18ClN5O**

Vibrational wavenumbers, cm⁻¹: 20, 36, 42, 73, 76, 85, 97, 109, 135, 169, 193, 209, 224, 240, 248, 265, 286, 319, 326, 347, 352, 372, 381, 392, 412, 416, 494, 530, 537, 558, 569, 608, 623, 633, 646, 688, 718, 743, 755, 758, 780, 789, 794, 804, 847, 857, 898, 901, 917, 943, 975, 980, 994, 1007, 1012, 1050, 1067, 1072, 1080, 1082, 1097, 1124, 1127, 1167, 1177, 1188, 1209, 1223, 1241, 1258, 1267, 1283, 1294, 1311, 1313, 1328, 1340, 1355, 1366, 1439, 1446, 1456, 1472, 1474, 1477, 1489, 1494, 1502, 1505, 1508, 1511, 1529, 1535, 1596, 1625, 1629, 1648, 1650, 1770, 2987, 2997, 3002, 3038, 3086, 3088, 3112, 3133, 3154, 3155, 3171, 3192, 3212, 3214, 3252, 3352, 3572, 3595
Zero-point energy: 868.9 kJ/mol
Entropy at 298.15 K (vibrations below 60 cm^-1 counted as 60): 617.7 J/(mol K)
Rotational constants (GHz): 0.358, 0.164, 0.132

**CN(C)c1c[nH]c(/N=C\c2cnccn2)c1, C11H13N5**

Vibrational wavenumbers, cm⁻¹: 20, 29, 51, 59, 122, 147, 188, 210, 227, 255, 281, 312, 376, 392, 406, 439, 469, 480, 551, 561, 581, 630, 638, 683, 693, 710, 756, 779, 793, 848, 869, 923, 934, 966, 993, 1004, 1016, 1032, 1075, 1078, 1124, 1129, 1159, 1179, 1184, 1201, 1227, 1260, 1273, 1295, 1318, 1365, 1401, 1430, 1433, 1445, 1470, 1481, 1495, 1501, 1502, 1504, 1516, 1536, 1573, 1615, 1619, 1664, 2954, 2968, 3082, 3092, 3129, 3135, 3140, 3180, 3192, 3198, 3268, 3284, 3685
Zero-point energy: 614.8 kJ/mol
Entropy at 298.15 K (vibrations below 60 cm^-1 counted as 60): 502.4 J/(mol K)
Rotational constants (GHz): 0.917, 0.341, 0.267

**CN(C)c1cc(C#N)c2c(c1OC(F)(F)F)[C@@H](Cl)CC2, C13H12ClF3N2O**

Vibrational wavenumbers, cm⁻¹: 26, 44, 60, 70, 79, 84, 112, 120, 147, 180, 187, 202, 223, 257, 295, 307, 325, 342, 371, 376, 403, 432, 461, 475, 504, 522, 546, 583, 609, 625, 653, 661, 682, 701, 739, 761, 816, 840, 880, 892, 908, 938, 968, 1016, 1026, 1064, 1082, 1103, 1126, 1170, 1178, 1196, 1216, 1223, 1232, 1255, 1262, 1266, 1271, 1294, 1301, 1315, 1349, 1350, 1395, 1446, 1450, 1478, 1481, 1493, 1496, 1505, 1511, 1523, 1539, 1624, 1655, 2279, 2969, 2986, 3050, 3057, 3090, 3098, 3112, 3138, 3138, 3171, 3175, 3224
Zero-point energy: 620.8 kJ/mol
Entropy at 298.15 K (vibrations below 60 cm^-1 counted as 60): 583.4 J/(mol K)
Rotational constants (GHz): 0.363, 0.295, 0.199

**CN(C)c1cc(C#N)cnc1B(O)O, C8H10BN3O2**

Vibrational wavenumbers, cm⁻¹: 45, 77, 112, 121, 125, 165, 194, 229, 261, 296, 310, 325, 339, 393, 413, 477, 495, 520, 546, 593, 636, 652, 663, 683, 708, 799, 831, 902, 927, 949, 1006, 1045, 1069, 1111, 1121, 1143, 1182, 1192, 1205, 1221, 1253, 1271, 1335, 1381, 1426, 1448, 1476, 1484, 1492, 1499, 1507, 1512, 1531, 1584, 1634, 2283, 2988, 2993, 3096, 3100, 3142, 3148, 3193, 3214, 3653, 3790
Zero-point energy: 487.5 kJ/mol
Entropy at 298.15 K (vibrations below 60 cm^-1 counted as 60): 472.9 J/(mol K)
Rotational constants (GHz): 1.022, 0.515, 0.363

**CN(C)c1cc(C(=O)CN(O)[C@@H]2C[C@@H](Br)NCO2)n(C(=O)O)n1, C12H18BrN5O5**

Vibrational wavenumbers, cm⁻¹: 15, 19, 37, 50, 68, 80, 86, 99, 123, 132, 139, 154, 164, 180, 192, 202, 222, 234, 267, 275, 300, 344, 352, 354, 368, 379, 438, 455, 468, 492, 514, 522, 547, 562, 581, 620, 642, 647, 657, 694, 702, 715, 766, 771, 790, 808, 838, 866, 907, 920, 944, 965, 993, 1017, 1035, 1041, 1086, 1093, 1104, 1120, 1130, 1135, 1141, 1166, 1172, 1175, 1201, 1223, 1242, 1250, 1276, 1291, 1304, 1309, 1318, 1328, 1357, 1371, 1387, 1390, 1430, 1437, 1450, 1451, 1452, 1468, 1475, 1492, 1495, 1495, 1500, 1503, 1512, 1516, 1526, 1561, 1630, 1733, 1859, 2960, 2990, 3002, 3021, 3083, 3091, 3104, 3108, 3114, 3146, 3148, 3150, 3154, 3165, 3283, 3574, 3603, 3643
Zero-point energy: 853.2 kJ/mol
Entropy at 298.15 K (vibrations below 60 cm^-1 counted as 60): 664.0 J/(mol K)
Rotational constants (GHz): 0.276, 0.127, 0.108